A distorted molecule, computed positions (Å), displacements from the relaxed shape (Å), forces (eV/Å, ±0.009) and work on the way back, half of force times distance (eV). Atoms in the order of the SMILES, hydrogens last

O=C[C@H](/C=C/[C@H]1CO1)OC(F)(F)F

atom x y z dx dy dz Fx Fy Fz work
O1 -0.030 -3.399 -0.770 0.000 0.000 0.000 0.006 0.105 0.041 0.000
C2 0.429 -2.579 -0.020 0.000 0.000 0.000 0.024 -0.120 0.024 0.000
C3 -0.350 -1.329 0.377 0.000 0.000 0.000 -0.153 -0.114 -0.215 0.000
C4 -0.309 -0.358 -0.759 0.000 0.000 0.000 0.005 0.028 0.028 0.000
C5 0.176 0.880 -0.683 0.000 0.000 0.000 -0.011 0.010 -0.039 0.000
C6 0.181 1.792 -1.837 0.000 0.000 0.000 0.007 -0.016 -0.023 0.000
C7 0.088 3.242 -1.648 0.000 0.000 0.000 -0.010 0.020 -0.002 0.000
O8 1.337 2.631 -1.961 0.000 0.000 0.000 -0.005 -0.013 0.009 0.000
O9 0.251 -0.727 1.529 0.000 0.000 0.000 -0.125 -0.993 0.789 0.000
C10 -0.192 -1.193 2.706 0.000 0.000 0.000 0.167 -1.619 0.142 0.000
F11 0.515 -0.633 3.665 0.000 0.000 0.000 -0.311 -1.019 -0.419 0.000
F12 -0.050 -2.789 2.820 0.020 -0.266 0.017 -0.432 4.642 -0.379 0.625
F13 -1.482 -0.912 2.910 0.000 0.000 0.000 0.769 -0.926 -0.042 0.000
H14 1.446 -2.650 0.398 0.000 0.000 0.000 0.000 0.002 0.007 0.000
H15 -1.380 -1.620 0.591 0.000 0.000 0.000 0.040 0.000 0.021 0.000
H16 -0.698 -0.748 -1.692 0.000 0.000 0.000 -0.001 -0.013 0.014 0.000
H17 0.581 1.262 0.244 0.000 0.000 0.000 0.014 0.022 0.017 0.000
H18 -0.168 1.378 -2.777 0.000 0.000 0.000 0.006 0.008 0.021 0.000
H19 -0.338 3.850 -2.436 0.000 0.000 0.000 0.005 -0.004 0.011 0.000
H20 0.011 3.637 -0.643 0.000 0.000 0.000 0.004 -0.002 -0.002 0.000

Sum of the work: 0.625 eV. Energy above the relaxed shape: 0.816 eV